Isomers, computed (isolated molecules, 298.15 K)

C8H14N2O4S (±1 kJ/mol):

| isomer | relative enthalpy (kJ/mol) |
| --- | --- |
| CS[C@@H]1CCC[C@@H](C(N)=O)[C@@H]([N+](=O)[O-])O1 | 0.0 |
| CS[C@@H]1CCC[C@H](C(N)=O)[C@@H]([N+](=O)[O-])O1 | 0.7 |
| CS[C@@H]1CCC[C@@H](C(N)=O)[C@H]([N+](=O)[O-])O1 | 3.3 |
| CS[C@@H]1CCC[C@H](C(N)=O)[C@H]([N+](=O)[O-])O1 | 15.4 |

C13H20NO6PS (±1.3 kJ/mol):

| isomer | relative enthalpy (kJ/mol) |
| --- | --- |
| C[P@@](COC(=O)[C@@]12CC[C@@H]1OCNC2)[C@@H]1OC[C@@H](C(=O)O)S1 | 0.0 |
| C[P@@](COC(=O)[C@@]12CC[C@@H]1OCNC2)[C@H]1OC[C@@H](C(=O)O)S1 | 20.4 |
| C[P@@](COC(=O)[C@@]12CC[C@H]1OCNC2)[C@@H]1OC[C@@H](C(=O)O)S1 | 65.7 |
| C[P@@](COC(=O)[C@@]12CC[C@H]1OCNC2)[C@@H]1OC[C@H](C(=O)O)S1 | 81.3 |

C9H14O (±0.8 kJ/mol):

| isomer | relative enthalpy (kJ/mol) |
| --- | --- |
| C=C[C@@H]1CCC[C@H](C=O)C1 | 0.0 |
| C=C[C@@H]1CCC[C@@H](C=O)C1 | 1.8 |

C13H18O2S2 (±3 kJ/mol):

| isomer | relative enthalpy (kJ/mol) |
| --- | --- |
| CS(=O)(=O)c1ccc(SC2CCCCC2)cc1 | 0.0 |
| c1coc(CS[C@@H]2CC[C@H]3CCSC[C@@H]3O2)c1 | 57.0 |
| C#CS[C@@]12COCC[C@@H]1[C@H](C(C)=O)[C@@H](SC)C2 | 192.9 |
| C#C[C@@H]1CSC[C@@](COC)([C@H](C#C)CO)[C@@H]1S | 400.6 |

C14H25N3O3 (±1.3 kJ/mol):

| isomer | relative enthalpy (kJ/mol) |
| --- | --- |
| CO[C@@]1(C(=O)O)CCN[C@H]2[C@@H]3CCCCN[C@@H]3N[C@@H]2C1 | 0.0 |
| CO[C@@]1(C(=O)O)CCN[C@@H]2[C@@H]3CCCCN[C@@H]3N[C@@H]2C1 | 7.1 |
| CO[C@@]1(C(=O)O)CCN[C@@H]2[C@H]3CCCCN[C@H]3N[C@@H]2C1 | 8.0 |
| CO[C@@]1(C(=O)O)CCN[C@@H]2[C@@H]3CCCCN[C@H]3N[C@@H]2C1 | 15.9 |

C12H24O2S (±1 kJ/mol):

| isomer | relative enthalpy (kJ/mol) |
| --- | --- |
| CS[C@@H]1CCO[C@H](COC(C)(C)C)[C@H]1C | 0.0 |
| CS[C@@H]1CCO[C@H](COC(C)(C)C)[C@@H]1C | 0.3 |
| CS[C@@H]1CCO[C@@H](COC(C)(C)C)[C@H]1C | 2.6 |
| CS[C@@H]1CCO[C@@H](COC(C)(C)C)[C@@H]1C | 4.0 |

C2H4Cl2O (±1 kJ/mol):

| isomer | relative enthalpy (kJ/mol) |
| --- | --- |
| ClCOCCl | 0.0 |
| COC(Cl)Cl | 9.3 |

C8H8O2S (±2 kJ/mol):

| isomer | relative enthalpy (kJ/mol) |
| --- | --- |
| CSc1ccc(C(=O)O)cc1 | 0.0 |
| CSc1ccccc1C(=O)O | 22.0 |
| COC(=O)c1ccc(S)cc1 | 37.9 |
| CC(=O)Oc1ccccc1S | 40.2 |
| CC(=O)Oc1cccc(S)c1 | 42.9 |
| COC(=O)c1ccccc1S | 43.1 |
| CC(=O)c1cscc1C(C)=O | 83.7 |
| O=C(O)c1cscc1C1CC1 | 99.6 |
| C=Cc1ccc(C(=O)OC)s1 | 104.5 |
| C=Cc1cscc1C(=O)OC | 113.1 |
| C=Cc1cscc1OC(C)=O | 119.4 |
| COc1cc(S)cc(C=O)c1 | 123.3 |